Effects of one substituent (computed, isolated molecules, 298.15 K, ±1.9 kJ/mol)

Bond dissociation enthalpy

substituent: molecule | product | bond dissociation enthalpy (kJ/mol)
2-furyl: O=C(S)Cc1ccco1 | O=C(S)[CH]c1ccco1 + [H] | 330.8
2-thienyl: O=C(S)Cc1cccs1 | O=C(S)[CH]c1cccs1 + [H] | 331.9
cyclobutyl: O=C(S)CC1CCC1 | O=C(S)[CH]C1CCC1 + [H] | 383.8
ethyl: CCCC(=O)S | CC[CH]C(=O)S + [H] | 387.8
aminomethyl: NCCC(=O)S | NC[CH]C(=O)S + [H] | 392.8

4-chlorophenyl: CC#CCSSCc1ccc(Cl)cc1 | CC#CCS[S] + [CH2]c1ccc(Cl)cc1 | 203.7
bromo: CC#CCSSCBr | CC#CCS[S] + [CH2]Br | 240.4
nitro: CC#CCSSC[N+](=O)[O-] | CC#CCS[S] + [CH2][N+](=O)[O-] | 241.4
methyl: CC#CCSSCC | CC#CCS[S] + [CH2]C | 248.4
methylsulfonyl: CC#CCSSCS(C)(=O)=O | CC#CCS[S] + [CH2]S(C)(=O)=O | 258.7

Proton affinity

substituent: molecule | product | proton affinity (kJ/mol)
nitro: O=[N+]([O-])c1ccc(C(F)(F)F)nn1 | O=[N+]([O-])c1ccc(C(F)(F)F)n[nH+]1 | 821.1
bromo: FC(F)(F)c1ccc(Br)nn1 | FC(F)(F)c1ccc(Br)[nH+]n1 | 863.4
acetoxy: CC(=O)Oc1ccc(C(F)(F)F)nn1 | CC(=O)Oc1ccc(C(F)(F)F)n[nH+]1 | 898.4
amino: Nc1ccc(C(F)(F)F)nn1 | Nc1ccc(C(F)(F)F)n[nH+]1 | 908.0
aminomethyl: NCc1ccc(C(F)(F)F)nn1 | NCc1ccc(C(F)(F)F)n[nH+]1 | 928.4